## Conformers of C#C/C=C/C=C\C=C/CO, computed (isolated molecules, atoms numbered as in the SMILES, hydrogens last, ±0.1 kcal/mol)

{"conformer": "1", "shape": "C3-C4-C5-C6 179°; C5-C6-C7-C8 180°; C7-C8-C9-O10 120°; C8-C9-O10-H20 -56°", "energy_above_the_lowest_kcal_per_mol": 0.00}
{"conformer": "2", "shape": "C3-C4-C5-C6 180°; C5-C6-C7-C8 177°; C7-C8-C9-O10 60°; C8-C9-O10-H20 47°", "energy_above_the_lowest_kcal_per_mol": 0.89}
{"conformer": "3", "shape": "C3-C4-C5-C6 180°; C5-C6-C7-C8 177°; C7-C8-C9-O10 140°; C8-C9-O10-H20 173°", "energy_above_the_lowest_kcal_per_mol": 0.99}
{"conformer": "4", "shape": "C3-C4-C5-C6 -175°; C5-C6-C7-C8 50°; C7-C8-C9-O10 131°; C8-C9-O10-H20 -61°", "energy_above_the_lowest_kcal_per_mol": 1.83}
{"conformer": "5", "shape": "C3-C4-C5-C6 180°; C5-C6-C7-C8 180°; C7-C8-C9-O10 0°; C8-C9-O10-H20 179°", "energy_above_the_lowest_kcal_per_mol": 1.92}